Bond lengths and angles, computed (gas phase, atoms numbered as in the SMILES, hydrogens last)

**O=C(N[C@@H]1C[C@@H]2CSC[C@H]2O1)[C@@H]1SCCc2nnoc21**

bond     length (Å)
O1=C2    1.214
C2-N3    1.356
N3-C4    1.444
C4-C5    1.547
C5-C6    1.518
C6-C7    1.510
C7-S8    1.848
S8-C9    1.840
C9-C10   1.507
C10-O11  1.423
C2-C12   1.543
C12-S13  1.818
S13-C14  1.816
C14-C15  1.527
C15-C16  1.487
C16:N17  1.376
N17:N18  1.255
N18:O19  1.435
O19:C20  1.330
O11-C4   1.433
C20-C12  1.486
C10-C6   1.512
C20:C16  1.352

angle      value (degrees)
O1-C2-N3   124.9
O1-C2-C12  120.0
N3-C2-C12  115.0
C2-N3-C4   122.9
N3-C4-C5   114.3
N3-C4-O11  111.4
C5-C4-O11  107.7
C4-C5-C6   100.7
C5-C6-C7   125.1
C5-C6-C10  100.5
C7-C6-C10  104.6
C6-C7-S8   102.7
C7-S8-C9   95.2
S8-C9-C10  101.7

**O=C(N[C@@H]1C[C@@H]2CSCC[C@@H]2N1)N[C@H]1CCCCc2[nH]nnc21**

bond     length (Å)
O1=C2    1.224
C2-N3    1.396
N3-C4    1.460
C4-C5    1.527
C5-C6    1.538
C6-C7    1.523
C7-S8    1.808
S8-C9    1.826
C9-C10   1.519
C10-C11  1.524
C11-N12  1.476
C2-N13   1.351
N13-C14  1.443
C14-C15  1.532
C15-C16  1.529
C16-C17  1.529
C17-C18  1.529
C18-C19  1.489
C19:N20  1.352
N20:N21  1.340
N21:N22  1.304
N22:C23  1.362
N12-C4   1.459
C23-C14  1.497
C11-C6   1.559
C23:C19  1.374

angle      value (degrees)
O1-C2-N3   121.3
O1-C2-N13  123.9
N3-C2-N13  114.9
C2-N3-C4   121.2
N3-C4-C5   109.3
N3-C4-N12  110.2
C5-C4-N12  105.1
C4-C5-C6   104.4
C5-C6-C7   112.5
C5-C6-C11  104.2
C7-C6-C11  112.5
C6-C7-S8   112.2
C7-S8-C9   99.8
S8-C9-C10  112.5

**O=C(N[C@@H]1C[C@@H]2CSCC[C@H]2N1)N[C@@H]1CCCCc2[nH]nnc21**

bond     length (Å)
O1=C2    1.223
C2-N3    1.371
N3-C4    1.461
C4-C5    1.545
C5-C6    1.534
C6-C7    1.513
C7-S8    1.813
S8-C9    1.813
C9-C10   1.526
C10-C11  1.513
C11-N12  1.451
C2-N13   1.374
N13-C14  1.455
C14-C15  1.530
C15-C16  1.531
C16-C17  1.532
C17-C18  1.531
C18-C19  1.491
C19:N20  1.353
N20:N21  1.340
N21:N22  1.303
N22:C23  1.361
N12-C4   1.458
C23-C14  1.497
C11-C6   1.523
C23:C19  1.374

angle      value (degrees)
O1-C2-N3   122.5
O1-C2-N13  122.9
N3-C2-N13  114.6
C2-N3-C4   119.4
N3-C4-C5   109.0
N3-C4-N12  114.9
C5-C4-N12  103.9
C4-C5-C6   104.5
C5-C6-C7   117.2
C5-C6-C11  102.2
C7-C6-C11  112.3
C6-C7-S8   110.3
C7-S8-C9   99.6
S8-C9-C10  113.9

**O=C(N[C@@H]1C[C@H]2CSCC[C@@H]2N1)N[C@@H]1CCCCc2[nH]nnc21**

bond     length (Å)
O1=C2    1.220
C2-N3    1.383
N3-C4    1.450
C4-C5    1.551
C5-C6    1.532
C6-C7    1.515
C7-S8    1.813
S8-C9    1.812
C9-C10   1.527
C10-C11  1.511
C11-N12  1.464
C2-N13   1.369
N13-C14  1.452
C14-C15  1.529
C15-C16  1.529
C16-C17  1.529
C17-C18  1.528
C18-C19  1.489
C19:N20  1.353
N20:N21  1.339
N21:N22  1.303
N22:C23  1.361
N12-C4   1.472
C23-C14  1.496
C11-C6   1.528
C23:C19  1.374

angle      value (degrees)
O1-C2-N3   122.7
O1-C2-N13  123.3
N3-C2-N13  114.1
C2-N3-C4   117.3
N3-C4-C5   113.8
N3-C4-N12  107.8
C5-C4-N12  107.7
C4-C5-C6   103.7
C5-C6-C7   117.4
C5-C6-C11  102.2
C7-C6-C11  112.2
C6-C7-S8   110.4
C7-S8-C9   99.5
S8-C9-C10  114.0

**O=C(N[C@@H]1C[C@H]2CSCC[C@@H]2N1)N[C@H]1CCCCc2[nH]nnc21**

bond     length (Å)
O1=C2    1.223
C2-N3    1.392
N3-C4    1.443
C4-C5    1.551
C5-C6    1.534
C6-C7    1.515
C7-S8    1.813
S8-C9    1.812
C9-C10   1.526
C10-C11  1.511
C11-N12  1.460
C2-N13   1.354
N13-C14  1.445
C14-C15  1.532
C15-C16  1.529
C16-C17  1.529
C17-C18  1.529
C18-C19  1.489
C19:N20  1.352
N20:N21  1.340
N21:N22  1.303
N22:C23  1.362
N12-C4   1.476
C23-C14  1.497
C11-C6   1.530
C23:C19  1.375

angle      value (degrees)
O1-C2-N3   121.4
O1-C2-N13  123.7
N3-C2-N13  114.8
C2-N3-C4   121.2
N3-C4-C5   112.8
N3-C4-N12  110.5
C5-C4-N12  107.3
C4-C5-C6   103.9
C5-C6-C7   117.6
C5-C6-C11  102.3
C7-C6-C11  112.2
C6-C7-S8   110.2
C7-S8-C9   99.5
S8-C9-C10  113.9

**O=C(N[C@@H]1C[C@@H]2CSCN[C@H]2C1)[C@@H]1CNCSC1**

bond     length (Å)
O1=C2    1.224
C2-N3    1.354
N3-C4    1.456
C4-C5    1.546
C5-C6    1.524
C6-C7    1.515
C7-S8    1.816
S8-C9    1.832
C9-N10   1.444
N10-C11  1.453
C11-C12  1.521
C2-C13   1.516
C13-C14  1.528
C14-N15  1.458
N15-C16  1.450
C16-S17  1.804
S17-C18  1.805
C12-C4   1.551
C18-C13  1.530
C11-C6   1.532

angle      value (degrees)
O1-C2-N3   122.5
O1-C2-C13  121.7
N3-C2-C13  115.7
C2-N3-C4   123.3
N3-C4-C5   113.2
N3-C4-C12  114.3
C5-C4-C12  105.9
C4-C5-C6   103.7
C5-C6-C7   116.8
C5-C6-C11  101.7
C7-C6-C11  111.8
C6-C7-S8   110.3
C7-S8-C9   97.8
S8-C9-N10  115.7